Bond strengths, calculated (isolated molecules, 298.15 K, some bonds left out, ±1.9 kJ/mol)

**O=[N+]([O-])C1CCCS1**

{"bond": "C-N", "radicals_formed": "O=[N+][O-] + [CH]1CCCS1", "bond_dissociation_enthalpy_kj_per_mol": 219.6}
{"bond": "C-H", "radicals_formed": "O=[N+]([O-])[C]1CCCS1 + hydrogen atom, [H]", "bond_dissociation_enthalpy_kj_per_mol": 357.7}
{"bond": "C-H", "radicals_formed": "O=[N+]([O-])C1CC[CH]S1 + hydrogen atom, [H]", "bond_dissociation_enthalpy_kj_per_mol": 387.4}
{"bond": "C-H", "radicals_formed": "O=[N+]([O-])C1[CH]CCS1 + hydrogen atom, [H]", "bond_dissociation_enthalpy_kj_per_mol": 408.9}
{"bond": "C-H", "radicals_formed": "O=[N+]([O-])C1C[CH]CS1 + hydrogen atom, [H]", "bond_dissociation_enthalpy_kj_per_mol": 410.7}

**CC1CCCC(S)C1**

{"bond": "C-S", "radicals_formed": "CC1C[CH]CCC1 + sulfanyl radical, [SH]", "bond_dissociation_enthalpy_kj_per_mol": 314.0}
{"bond": "S-H", "radicals_formed": "CC1CCCC([S])C1 + hydrogen atom, [H]", "bond_dissociation_enthalpy_kj_per_mol": 367.0}
{"bond": "C-C", "radicals_formed": "methyl radical, [CH3] + SC1C[CH]CCC1", "bond_dissociation_enthalpy_kj_per_mol": 373.4}
{"bond": "C-H", "radicals_formed": "CC1CCC[C](S)C1 + hydrogen atom, [H]", "bond_dissociation_enthalpy_kj_per_mol": 389.9}
{"bond": "C-H", "radicals_formed": "C[C]1CCCC(S)C1 + hydrogen atom, [H]", "bond_dissociation_enthalpy_kj_per_mol": 406.9}
{"bond": "C-H", "radicals_formed": "CC1CC[CH]C(S)C1 + hydrogen atom, [H]", "bond_dissociation_enthalpy_kj_per_mol": 413.3}
{"bond": "C-H", "radicals_formed": "CC1C[CH]CC(S)C1 + hydrogen atom, [H]", "bond_dissociation_enthalpy_kj_per_mol": 413.8}
{"bond": "C-H", "radicals_formed": "CC1[CH]C(S)CCC1 + hydrogen atom, [H]", "bond_dissociation_enthalpy_kj_per_mol": 414.6}
{"bond": "C-H", "radicals_formed": "CC1[CH]CCC(S)C1 + hydrogen atom, [H]", "bond_dissociation_enthalpy_kj_per_mol": 415.9}
{"bond": "C-H", "radicals_formed": "[CH2]C1CCCC(S)C1 + hydrogen atom, [H]", "bond_dissociation_enthalpy_kj_per_mol": 425.9}

**CCC(=O)C=C(C)O**

{"bond": "C-C", "radicals_formed": "methyl radical, [CH3] + [CH2]C(=O)C=C(C)O", "bond_dissociation_enthalpy_kj_per_mol": 351.9}
{"bond": "C-C", "radicals_formed": "ethyl radical, [CH2]C + CC(O)=C[C]=O", "bond_dissociation_enthalpy_kj_per_mol": 367.9}
{"bond": "C-H", "radicals_formed": "C[CH]C(=O)C=C(C)O + hydrogen atom, [H]", "bond_dissociation_enthalpy_kj_per_mol": 379.7}
{"bond": "C-H", "radicals_formed": "[CH2]C(O)=CC(=O)CC + hydrogen atom, [H]", "bond_dissociation_enthalpy_kj_per_mol": 381.1}
{"bond": "O-H", "radicals_formed": "CCC(=O)C=C(C)[O] + hydrogen atom, [H]", "bond_dissociation_enthalpy_kj_per_mol": 398.7}
{"bond": "C-H", "radicals_formed": "[CH2]CC(=O)C=C(C)O + hydrogen atom, [H]", "bond_dissociation_enthalpy_kj_per_mol": 425.1}
{"bond": "C-C", "radicals_formed": "CC[C]=O + [CH]=C(C)O", "bond_dissociation_enthalpy_kj_per_mol": 458.1}
{"bond": "C-H", "radicals_formed": "CCC(=O)[C]=C(C)O + hydrogen atom, [H]", "bond_dissociation_enthalpy_kj_per_mol": 486.2}
{"bond": "C-O", "radicals_formed": "C[C]=CC(=O)CC + hydroxyl radical, [OH]", "bond_dissociation_enthalpy_kj_per_mol": 501.1}